Reaction thermochemistry, calculated (gas phase, 298.15 K, ±0.02 to 0.05 eV)

| reaction | type | reaction enthalpy (eV) | Gibbs energy of reaction (eV) |
| --- | --- | --- | --- |
| C#Cc1cnc(Cl)c(B(O)OCC2CCCNC3SCSCC23)c1 + hydrogen ([H][H]) = C=Cc1cnc(Cl)c(B(O)OCC2CCCNC3SCSCC23)c1 | hydrogenation of the C#C bond to C=C | -1.816 | -1.423 |
| C#Cc1cnc(Cl)c(B(O)OCC2CCCNC3SCSCC23)c1 + chlorine (ClCl) = C#Cc1cnc(Cl)c(B(O)OCC2CCC(Cl)NC3SCSCC23)c1 + hydrogen chloride (Cl) | chlorination of a saturated carbon | -1.522 | -1.505 |
| C#Cc1cnc2c(n1)NCC(C=C)C2 + hydrogen chloride (Cl) = C#Cc1cnc2c(n1)NCC(CCCl)C2 | addition of hydrogen chloride to the C=C bond | -0.642 | -0.150 |
| C#Cc1cnc2c(n1)NCC(C=C)C2 + methane (C) = C#Cc1cnc2c(n1)NCC(C)C2 + ethylene (C=C) | exchange of groups with methane | 0.191 | 0.157 |
| C#Cc1cncc(NC(=O)c2nnsn2)n1 + nitric acid (O[N+](=O)[O-]) = C#Cc1cnc([N+](=O)[O-])c(NC(=O)c2nnsn2)n1 + water (O) | nitration of the aromatic ring with nitric acid | -0.888 | -0.805 |
| C#Cc1cncnn1 + chlorine (ClCl) = C#Cc1cnc(Cl)nn1 + hydrogen chloride (Cl) | chlorination of the aromatic ring | -1.216 | -1.196 |
| C#Cc1cncnn1 + chlorine (ClCl) = C#Cc1nncnc1Cl + hydrogen chloride (Cl) | chlorination of the aromatic ring | -1.265 | -1.243 |
| C#Cc1cnnc2c1CC(OCC)CCC2 + chlorine (ClCl) = C#Cc1cnnc2c1CC(OCC)C(Cl)CC2 + hydrogen chloride (Cl) | chlorination of a saturated carbon | -1.323 | -1.309 |
| C#Cc1cnnc2c1CC(OCC)CCC2 + hydrogen ([H][H]) = C=Cc1cnnc2c1CC(OCC)CCC2 | hydrogenation of the C#C bond to C=C | -1.713 | -1.346 |
| C#Cc1cnno1 + hydrogen ([H][H]) = C=Cc1cnno1 | hydrogenation of the C#C bond to C=C | -1.979 | -1.593 |
| C#Cc1cnno1 + methane (C) = acetylene (C#C) + Cc1cnno1 | exchange of groups with methane | 0.085 | 0.073 |
| C#Cc1cnsc1NC + chlorine (ClCl) = C#Cc1cnsc1NCCl + hydrogen chloride (Cl) | chlorination of a saturated carbon | -1.304 | -1.267 |
| C#Cc1cnsc1NC + hydrogen ([H][H]) = C=Cc1cnsc1NC | hydrogenation of the C#C bond to C=C | -1.705 | -1.298 |